## Electron affinities of radicals (calculated, gas phase, 298.15 K, machine-learned potential, ±0.02 eV)

radical: anion, electron affinity (eV)
C=CC(C[NH])SC#N: C=CC(C[NH-])SC#N, 1.876